Enthalpies of homolysis (computed, isolated molecules, 298.15 K, ±1.9 kJ/mol)

CN(C)CC(O)C1CC1:

bond: radicals formed | enthalpy of homolysis (kJ/mol)
- C-N: [CH3] + C[N]CC(O)C1CC1 | 328.3
- C-N: C[N]C + [CH2]C(O)C1CC1 | 343.7
- C-C: [CH2]N(C)C + O[CH]C1CC1 | 332.3
- C-O: CN(C)C[CH]C1CC1 + [OH] | 399.7
- C-C: CN(C)C[CH]O + [CH]1CC1 | 395.2
- C-H: [CH2]N(C)CC(O)C1CC1 + [H] | 390.9
- C-H: CN(C)[CH]C(O)C1CC1 + [H] | 392.0
- C-H: CN(C)C[C](O)C1CC1 + [H] | 380.9
- O-H: CN(C)CC([O])C1CC1 + [H] | 436.6
- C-H: CN(C)CC(O)[C]1CC1 + [H] | 450.2
- C-H: CN(C)CC(O)C1[CH]C1 + [H] | 456.2

CSC=CCS:

- C-S: [CH3] + [S]C=CCS | 277.0
- C-S: C[S] + [CH]=CCS | 357.6
- C-C: [CH]=CSC + [CH2]S | 399.7
- C-S: [CH2]C=CSC + [SH] | 239.7
- C-H: [CH2]SC=CCS + [H] | 393.4
- C-H: CS[C]=CCS + [H] | 431.9
- C-H: CSC=[C]CS + [H] | 457.2
- C-H: CSC=C[CH]S + [H] | 335.2
- S-H: CSC=CC[S] + [H] | 366.7

C=CC(=O)CCOC:

- C-C: [CH]=C + COCC[C]=O | 400.7
- C-C: C=C[C]=O + [CH2]COC | 353.4
- C-C: [CH2]C(=O)C=C + [CH2]OC | 341.0
- C-O: [CH2]CC(=O)C=C + C[O] | 359.4
- C-O: C=CC(=O)CC[O] + [CH3] | 351.9
- C-H: [CH]=CC(=O)CCOC + [H] | 463.2
- C-H: C=[C]C(=O)CCOC + [H] | 452.8
- C-H: C=CC(=O)[CH]COC + [H] | 386.8
- C-H: C=CC(=O)C[CH]OC + [H] | 397.9
- C-H: [CH2]OCCC(=O)C=C + [H] | 403.3